Isomers (calculated, gas phase, 298.15 K, ±2 kJ/mol)

C7H8F3N2P:

| isomer | enthalpy above the lowest of these (kJ/mol) |
| --- | --- |
| CP(C)c1nccc(C(F)(F)F)n1 | 0 |
| CP(C)c1ccnc(C(F)(F)F)n1 | 6 |
| CP(C)c1nnccc1C(F)(F)F | 104 |

C9H15NO3:

| isomer | enthalpy above the lowest of these (kJ/mol) |
| --- | --- |
| CC(C)(C)/C(O)=C/C(=O)CC(N)=O | 0 |
| CC(=O)NCC(=O)/C=C(\O)C(C)C | 22 |
| C=C(C)CC(=O)N(C)COC(C)=O | 77 |
| CN(CC(=O)O)C(=O)CC1CCC1 | 89 |
| CC(=O)OCC(=O)N(C)CC1CC1 | 135 |
| COC(=O)CC(=O)N(C)CC1CC1 | 143 |
| CC(=O)C/C(O)=C/C(=O)CN(C)C | 144 |
| CC(=O)OCC(=O)/C=C/CN(C)C | 175 |
| COC(=O)CC(=O)/C=C/CN(C)C | 182 |
| COC(=O)C/C=C/C(=O)CN(C)C | 183 |
| CC(C)(C)CC(=O)/C=C\C[N+](=O)[O-] | 380 |
| CC(C)(C)C/C=C/C(=O)C[N+](=O)[O-] | 380 |

C6H6O3:

| isomer | enthalpy above the lowest of these (kJ/mol) |
| --- | --- |
| O=c1ccoc(CO)c1 | 0 |
| CC#CC(=O)CC(=O)O | 26 |
| C#C/C=C/[C@H](O)C(=O)O | 82 |
| C#CCC(=O)OCC=O | 105 |
| CC(=O)OC#CCC=O | 135 |
| O=C=C(CC=O)[C@H]1CO1 | 155 |